Calculated positions (Å) and forces (eV/Å, ±0.009), distorted molecules. Atoms in the order of the SMILES, hydrogens last

# CC(=O)C[C@H](F)Cl

Energy above the relaxed shape: 0.444 eV

atom x y z Fx Fy Fz
C1 1.203 0.049 -1.621 -0.051 0.409 0.244
C2 0.416 0.594 -0.463 0.545 5.145 1.786
O3 0.547 1.845 -0.030 -0.652 -6.041 -2.082
C4 -0.575 -0.360 0.182 0.163 0.426 0.001
C5 -0.887 0.040 1.599 -0.027 0.042 0.103
F6 0.211 -0.181 2.378 -0.009 -0.015 -0.016
Cl7 -2.231 -0.930 2.240 0.012 -0.008 -0.018
H8 0.538 -0.429 -2.339 -0.047 0.004 0.014
H9 1.764 0.846 -2.099 0.009 -0.012 -0.009
H10 1.889 -0.717 -1.256 -0.001 0.003 0.037
H11 -1.491 -0.341 -0.412 -0.004 0.018 -0.016
H12 -0.203 -1.385 0.169 0.051 0.031 -0.025
H13 -1.165 1.083 1.692 0.009 -0.001 -0.022

# CS[C@@H]1C=C[C@H](c2ccc(Cl)cc2)C=C1

Energy above the relaxed shape: 0.297 eV

atom x y z Fx Fy Fz
C1 3.049 -0.843 -0.308 -0.015 -0.013 -0.019
S2 2.895 -2.607 0.005 -0.001 0.009 0.000
C3 1.092 -2.731 0.296 -0.008 -0.005 -0.010
C4 0.318 -2.360 -0.928 -0.012 0.009 0.011
C5 -0.665 -1.457 -0.933 0.020 0.000 0.006
C6 -1.141 -0.726 0.291 -0.048 -0.019 -0.009
C7 -1.215 0.769 0.050 -0.093 0.289 -0.021
C8 -2.429 1.447 0.116 -0.882 1.501 -0.122
C9 -2.576 2.862 -0.099 6.233 -3.461 -0.350
C10 -1.337 3.516 -0.394 -1.741 -0.130 0.292
Cl11 -1.409 5.224 -0.669 0.135 0.181 -0.052
C12 -0.111 2.864 -0.465 -0.271 -0.111 0.056
C13 -0.060 1.495 -0.243 0.018 0.029 -0.010
C14 -0.302 -1.048 1.496 0.013 0.002 -0.009
C15 0.681 -1.949 1.501 -0.021 0.012 0.004
H16 2.728 -0.268 0.558 -0.003 0.011 0.014
H17 4.102 -0.653 -0.493 0.023 0.001 -0.001
H18 2.475 -0.553 -1.186 0.001 -0.006 0.007
H19 0.978 -3.801 0.494 0.007 0.005 -0.004
H20 0.602 -2.857 -1.846 0.000 -0.002 -0.005
H21 -1.177 -1.231 -1.860 -0.002 -0.001 0.003
H22 -2.167 -1.055 0.499 0.004 0.009 0.003
H23 -3.335 0.901 0.343 0.004 -0.171 0.028
H24 -3.443 3.344 -0.053 -3.333 1.854 0.181
H25 0.784 3.425 -0.691 -0.049 0.023 0.002
H26 0.890 0.981 -0.297 0.014 -0.006 0.000
H27 -0.541 -0.511 2.407 -0.001 -0.003 -0.001
H28 1.238 -2.138 2.411 0.007 -0.005 0.008

# O=C(CCl)C(=O)OC(F)(F)F

Energy above the relaxed shape: 0.817 eV

atom x y z Fx Fy Fz
O1 0.844 -0.528 1.974 0.082 -0.149 0.060
C2 0.834 -0.697 0.786 0.250 0.529 -0.602
C3 1.856 -1.513 0.037 0.716 1.166 -0.835
Cl4 2.907 -0.179 -1.259 -1.724 -2.101 2.077
C5 -0.284 -0.121 -0.091 -0.061 -0.056 0.041
O6 -0.658 -0.635 -1.098 0.034 0.002 -0.008
O7 -0.801 1.002 0.479 0.033 -0.028 0.003
C8 -1.858 1.616 -0.160 -0.018 0.000 -0.017
F9 -2.175 2.664 0.569 0.004 -0.007 -0.002
F10 -2.904 0.815 -0.243 0.012 0.009 0.008
F11 -1.524 2.017 -1.372 0.000 0.002 0.006
H12 1.381 -2.269 -0.581 0.248 0.319 -0.463
H13 2.556 -1.946 0.740 0.423 0.312 -0.266

# N#Cc1ccc(C[C@H](N)Br)cc1

Energy above the relaxed shape: 0.553 eV

atom x y z Fx Fy Fz
N1 -4.643 2.030 -0.464 1.357 -0.472 0.147
C2 -3.538 1.666 -0.313 -2.651 0.899 -0.253
C3 -2.225 1.254 -0.118 3.817 -0.925 -1.383
C4 -1.737 0.826 1.144 -2.607 0.951 -0.414
C5 -0.465 0.427 1.323 2.289 -0.417 -0.079
C6 0.482 0.427 0.258 -2.509 -0.163 1.662
C7 1.820 -0.064 0.447 3.040 -0.445 0.528
C8 2.058 -1.585 0.154 0.570 1.495 0.798
N9 1.639 -1.918 -1.126 -1.202 0.273 -0.399
Br10 1.162 -2.610 1.615 -0.098 -0.272 0.182
C11 0.029 0.817 -0.960 -0.277 0.731 -2.982
C12 -1.270 1.231 -1.253 -1.826 -0.366 4.320
H13 -2.446 0.854 1.978 0.363 -0.100 -0.245
H14 -0.129 0.120 2.305 -0.055 -0.021 -0.039
H15 2.178 0.152 1.480 -0.274 -0.273 -0.665
H16 2.514 0.480 -0.236 -0.411 -0.429 0.356
H17 3.123 -1.826 0.308 -0.588 0.109 -0.092
H18 1.838 -2.881 -1.311 -0.138 -0.452 -0.334
H19 0.625 -1.722 -1.239 1.066 -0.369 -0.045
H20 0.715 0.813 -1.809 0.016 -0.039 0.285
H21 -1.680 1.534 -2.168 0.119 0.285 -1.349

# CO/C(C)=C\C(N)=O

Energy above the relaxed shape: 0.281 eV

atom x y z Fx Fy Fz
C1 0.011 -1.467 -1.624 0.847 2.334 0.333
O2 -0.314 -0.835 -0.347 -0.045 -1.300 -0.710
C3 -0.091 0.485 -0.204 -0.070 1.045 -2.143
C4 -0.129 1.326 -1.498 1.309 -0.131 0.470
C5 0.075 1.050 0.988 0.131 0.682 0.065
C6 0.127 0.368 2.286 0.545 0.760 0.868
N7 0.007 -0.976 2.382 -0.434 -0.051 -3.521
O8 0.352 1.060 3.271 -0.137 -0.065 0.310
H9 -0.189 -2.480 -1.518 -0.511 -1.639 0.342
H10 -0.574 -1.040 -2.443 0.071 -0.075 0.230
H11 1.090 -1.343 -1.831 -0.527 0.021 0.068
H12 -1.074 1.203 -2.027 0.125 -0.022 0.013
H13 0.009 2.379 -1.213 -0.213 -0.367 -0.155
H14 0.740 1.077 -2.182 -1.103 0.118 0.705
H15 0.228 2.151 1.028 -0.231 -1.147 0.093
H16 -0.062 -1.378 3.257 -0.102 -0.703 1.794
H17 -0.267 -1.494 1.528 0.343 0.544 1.238

# CC#CCC(=N)OCCC

Energy above the relaxed shape: 5.203 eV

atom x y z Fx Fy Fz
C1 2.164 1.559 -4.331 -1.426 -0.124 -0.870
C2 1.468 0.862 -3.211 -1.155 -1.669 2.111
C3 0.901 0.246 -2.264 8.982 10.046 -12.926
C4 0.314 -0.564 -1.576 -5.781 -7.848 13.441
C5 -0.103 0.252 -0.078 3.846 9.321 -7.436
N6 0.050 1.664 -0.021 -0.158 -5.415 0.010
O7 -0.742 -0.462 0.632 -4.142 -3.116 6.757
C8 -1.176 0.289 1.959 3.054 -2.715 -0.220
C9 -1.735 -0.705 2.906 -0.556 -5.104 -4.402
C10 -0.702 -1.855 3.255 -2.476 -2.678 0.769
H11 2.161 2.615 -4.144 0.079 0.592 0.130
H12 3.175 1.269 -4.537 0.625 -0.451 0.550
H13 1.681 1.443 -5.356 0.015 -0.120 1.491
H14 -0.606 -1.011 -1.735 -1.976 -0.379 -1.361
H15 0.778 -1.378 -0.965 0.904 0.238 -1.172
H16 0.570 1.896 -0.889 -0.329 -0.188 0.678
H17 -1.818 0.995 1.662 -2.491 2.563 -1.263
H18 -0.246 0.782 2.244 -0.095 -0.180 0.255
H19 -2.152 -0.315 3.735 -0.991 1.658 2.823
H20 -2.714 -1.240 2.343 2.511 1.349 1.326
H21 -0.310 -2.485 2.400 -0.685 1.139 0.672
H22 -1.184 -2.726 4.030 1.102 2.607 -2.040
H23 0.117 -1.434 3.762 1.144 0.474 0.680

# CC(=O)/C=C\CCC(=O)O

Energy above the relaxed shape: 0.348 eV

atom x y z Fx Fy Fz
C1 -2.288 0.950 2.370 -0.051 1.535 0.931
C2 -1.374 0.781 1.207 0.696 0.855 -1.925
O3 -0.846 1.725 0.584 -0.883 -1.065 1.389
C4 -1.168 -0.605 0.762 1.036 -0.318 -1.647
C5 -0.595 -0.979 -0.432 -0.631 -0.542 1.482
C6 -0.104 -0.040 -1.474 2.117 -2.109 -1.279
C7 1.381 0.402 -1.200 -1.923 -0.042 0.641
C8 2.350 -0.720 -1.189 -0.257 -1.806 -0.068
O9 2.125 -1.896 -1.442 -0.036 1.289 0.164
O10 3.569 -0.315 -0.843 0.425 0.634 0.202
H11 -3.290 0.519 2.173 0.667 0.146 0.170
H12 -2.372 2.057 2.602 -0.048 -1.367 -0.257
H13 -1.811 0.456 3.242 -0.515 0.121 -0.389
H14 -1.475 -1.388 1.410 -0.318 -0.494 0.554
H15 -0.473 -2.082 -0.609 -0.136 1.325 0.118
H16 -0.702 0.822 -1.549 -0.666 0.973 -0.128
H17 -0.069 -0.623 -2.449 -0.257 0.867 0.980
H18 1.383 0.966 -0.256 0.292 -0.316 -0.183
H19 1.669 1.094 -1.955 0.366 0.595 -0.679
H20 4.133 -1.090 -0.820 0.122 -0.281 -0.076

# C=CC/C=C/OCC(=C)O

Energy above the relaxed shape: 1.771 eV

atom x y z Fx Fy Fz
C1 -1.993 -1.292 1.102 -2.005 2.810 1.453
C2 -1.487 -2.300 0.494 1.833 -3.139 -1.139
C3 -0.268 -2.284 -0.404 -2.049 -0.183 -1.542
C4 0.426 -1.006 -0.516 -0.890 0.880 -1.266
C5 0.359 -0.264 -1.634 3.656 2.718 4.469
O6 1.036 1.003 -1.841 -1.992 -1.756 -0.421
C7 1.588 1.583 -0.712 -0.735 2.167 0.355
C8 0.505 2.111 0.308 3.096 -1.419 1.369
C9 0.654 2.102 1.631 8.631 -4.332 -3.444
O10 -0.598 2.585 -0.173 -2.041 0.693 -2.572
H11 -1.626 -0.276 0.953 0.037 -0.230 0.116
H12 -2.905 -1.385 1.710 0.573 -0.001 -0.229
H13 -1.880 -3.314 0.646 -0.049 0.455 -0.035
H14 -0.625 -2.624 -1.394 0.106 0.213 0.159
H15 0.413 -3.035 -0.145 1.024 -1.246 0.852
H16 0.754 -0.672 0.421 0.917 0.940 0.887
H17 0.001 -0.558 -2.497 -1.933 -1.500 -4.083
H18 2.279 0.932 -0.286 0.868 -1.312 1.383
H19 2.235 2.402 -1.093 -0.790 -0.071 0.215
H20 1.718 1.669 2.072 -2.877 1.111 -1.296
H21 0.090 2.467 2.288 -4.823 2.917 4.832
H22 -0.566 2.348 -1.112 -0.556 0.286 -0.062